Vibrations (calculated, isolated molecules, harmonic):

CP(C)CS(C)(=O)=O, C4H11O2PS

Vibrational wavenumbers, cm⁻¹: 52, 95, 139, 190, 197, 210, 215, 229, 275, 297, 318, 365, 461, 516, 680, 698, 721, 741, 774, 813, 839, 896, 944, 972, 976, 981, 1106, 1166, 1208, 1319, 1334, 1352, 1370, 1416, 1460, 1466, 1467, 1469, 1477, 1485, 3028, 3031, 3041, 3061, 3113, 3118, 3118, 3130, 3150, 3169, 3175
Zero-point energy: 399.7 kJ/mol
Entropy at 298.15 K (vibrations below 60 cm^-1 counted as 60): 423.2 J/(mol K)
Rotational constants (GHz): 2.690, 0.894, 0.832

C1CC[C@H]2CSCC[C@H]2C1, C9H16S

Vibrational wavenumbers, cm⁻¹: 127, 144, 184, 270, 305, 311, 328, 356, 420, 444, 503, 599, 617, 678, 722, 776, 806, 835, 860, 863, 923, 928, 974, 987, 1002, 1042, 1062, 1075, 1090, 1109, 1118, 1140, 1172, 1196, 1235, 1257, 1272, 1286, 1301, 1317, 1325, 1341, 1351, 1368, 1377, 1387, 1389, 1408, 1416, 1465, 1473, 1483, 1489, 1496, 1501, 1512, 2980, 2993, 3014, 3018, 3021, 3029, 3031, 3032, 3034, 3064, 3071, 3077, 3079, 3088, 3093, 3105
Zero-point energy: 622.9 kJ/mol
Entropy at 298.15 K (vibrations below 60 cm^-1 counted as 60): 385.0 J/(mol K)
Rotational constants (GHz): 2.062, 0.892, 0.747

O=Cc1ccc(-c2ccco2)s1, C9H6O2S

Vibrational wavenumbers, cm⁻¹: 41, 74, 97, 136, 178, 233, 317, 345, 397, 505, 515, 585, 602, 680, 680, 692, 750, 775, 817, 826, 883, 896, 904, 909, 1002, 1006, 1040, 1072, 1106, 1191, 1228, 1249, 1265, 1299, 1343, 1408, 1426, 1477, 1534, 1566, 1640, 1727, 2947, 3212, 3236, 3256, 3270, 3295
Zero-point energy: 332.8 kJ/mol
Entropy at 298.15 K (vibrations below 60 cm^-1 counted as 60): 419.1 J/(mol K)
Rotational constants (GHz): 2.833, 0.441, 0.382

O=C(CNC(=O)c1snc2c1SCCC2)c1nnc[nH]1, C11H11N5O2S2

Vibrational wavenumbers, cm⁻¹: 15, 19, 43, 55, 73, 86, 101, 114, 166, 185, 221, 256, 269, 281, 290, 311, 320, 363, 413, 445, 464, 506, 514, 523, 562, 601, 609, 620, 646, 682, 690, 697, 734, 772, 790, 842, 852, 861, 873, 917, 949, 964, 971, 1010, 1032, 1050, 1052, 1068, 1092, 1102, 1137, 1156, 1185, 1204, 1245, 1278, 1284, 1313, 1324, 1355, 1361, 1382, 1393, 1400, 1439, 1441, 1458, 1473, 1486, 1494, 1509, 1538, 1558, 1572, 1710, 1754, 3035, 3046, 3057, 3076, 3094, 3106, 3120, 3141, 3282, 3556, 3653
Zero-point energy: 596.2 kJ/mol
Entropy at 298.15 K (vibrations below 60 cm^-1 counted as 60): 572.3 J/(mol K)
Rotational constants (GHz): 0.498, 0.190, 0.182